**Geometry (calculated, gas phase, Å, at the energy minimum)**

33
C16H10F3N3O
H 5.81 1.16 2.16
C -3.02 -1.29 -1.23
C 1.12 -1.24 0.20
C 2.42 -1.25 0.64
N 2.79 2.35 1.32
F 5.76 3.86 1.40
F 5.04 3.57 3.44
H -2.63 -3.37 -1.56
H -6.56 -2.03 -2.59
C -4.63 -2.85 -2.12
C 4.79 1.12 1.81
H -1.14 -1.95 -0.71
C -3.36 -2.58 -1.63
C -3.96 -0.26 -1.31
C -5.23 -0.55 -1.80
C -1.11 0.04 -0.34
C 4.03 2.32 1.73
N 4.30 -0.04 1.47
H -5.95 0.25 -1.87
H -4.88 -3.85 -2.42
C 0.92 1.11 0.50
H -3.69 0.74 -1.00
O -1.65 1.13 -0.33
H 0.34 2.02 0.45
F 0.60 -2.43 -0.17
C -5.57 -1.83 -2.21
C 2.25 1.15 0.96
N -1.70 -1.11 -0.75
C 3.01 -0.04 1.03
C 4.64 3.63 2.14
C 0.33 -0.07 0.12
H 3.95 4.46 2.01
H 2.98 -2.17 0.68
SMILES: O=C(Nc1ccccc1)c1cc2nc(C(F)F)cnc2cc1F

31
C16H12N2O
N 0.85 2.87 2.27
C 0.76 1.43 4.69
C -1.33 -0.04 -3.47
H 0.42 -1.24 4.29
C 0.44 -0.66 3.38
C -1.61 -0.36 -4.79
H 0.72 0.88 5.62
H -1.38 -1.81 -6.35
C 0.51 0.86 1.03
C -1.16 -1.56 -5.33
H 1.12 4.53 3.41
H 0.20 -2.34 2.07
C 0.98 3.46 3.44
C 0.19 -1.25 -0.32
C 0.62 0.75 3.47
H -1.69 0.89 -3.05
H -0.68 0.40 -1.11
C 0.31 -1.26 2.16
C -0.43 -2.43 -4.53
H 0.59 1.48 0.14
C 0.33 -0.50 0.97
H -2.19 0.33 -5.39
N -0.34 -0.51 -1.35
O 0.51 -2.42 -0.41
C 0.66 1.51 2.28
C -0.59 -0.92 -2.67
H 1.05 3.35 5.59
H 0.42 -2.80 -2.59
C 0.94 2.79 4.68
H -0.07 -3.36 -4.94
C -0.14 -2.12 -3.21
SMILES: O=C(Nc1ccccc1)c1ccc2cccnc2c1

39
C18H16N2O3
C -2.07 4.74 -4.29
H 1.76 -4.15 3.16
H -3.30 -2.26 1.08
O 4.43 -0.20 2.82
H -3.64 3.55 -5.15
C -1.74 2.61 -2.51
H 5.54 -1.88 2.68
C -1.22 -2.42 1.52
C -0.71 1.24 -0.69
H -2.33 0.79 -1.80
H -3.09 -0.16 -0.18
H -3.35 1.68 -3.58
C 0.17 -0.61 0.65
N -1.41 -3.59 2.20
H -0.17 3.78 -1.64
C -0.35 -4.14 2.74
H 4.80 -1.39 1.15
C -1.10 4.79 -3.30
H -0.52 -5.06 3.28
C -0.93 3.74 -2.40
C 0.05 -1.81 1.37
O 2.35 -1.84 1.84
H 3.63 0.17 2.43
O 0.25 1.96 -0.47
N -1.66 1.51 -1.64
C 1.17 -2.45 1.99
C -2.34 -1.80 0.93
C -0.93 -0.03 0.07
C 0.96 -3.62 2.67
C -2.72 2.56 -3.50
H -0.47 5.66 -3.21
C 3.48 -2.41 2.49
C -2.88 3.61 -4.39
C 4.64 -1.47 2.23
H -2.20 5.56 -4.97
C -2.20 -0.63 0.23
H 3.69 -3.40 2.08
H 1.14 -0.13 0.54
H 3.29 -2.48 3.56
SMILES: O=C(Nc1ccccc1)c1ccc2nccc(OCCO)c2c1

24
C11H10N2O
N 2.83 1.11 1.58
C 2.00 0.88 0.53
O 0.44 -0.12 1.96
H 4.60 2.36 -0.85
H -1.42 -0.27 -2.46
H -4.84 -2.21 -0.76
C -1.94 -0.67 -1.60
C -1.34 -0.59 -0.34
C -3.19 -1.24 -1.75
H 2.23 1.33 -1.62
H -1.54 -1.05 1.74
C 2.62 1.36 -0.61
N -0.07 0.01 -0.27
C 3.86 1.90 -0.21
C -3.86 -1.76 -0.64
C 0.72 0.21 0.82
C -2.00 -1.11 0.77
H 4.75 2.00 1.84
H 0.29 0.34 -1.15
C 3.96 1.73 1.15
H 2.59 0.84 2.52
C -3.26 -1.69 0.61
H -3.64 -1.29 -2.73
H -3.77 -2.08 1.47
SMILES: O=C(Nc1ccccc1)c1ccc[nH]1

35
C16H16N2O
H -2.63 -3.61 2.08
C 2.79 3.82 -2.65
H 0.34 0.90 -1.97
O 1.41 0.22 0.89
N -0.83 -0.79 2.03
C 3.88 3.95 -1.80
C -1.68 -2.22 -1.81
H -1.37 -0.64 4.02
H -3.42 -0.72 2.63
H -0.02 -1.06 -2.45
H 4.61 4.73 -1.96
C 2.00 1.93 -1.36
C -3.00 -2.63 1.74
H -4.03 -2.78 1.42
C 0.77 0.13 -0.15
H 4.87 3.16 -0.07
C -0.64 -1.34 -1.61
H -3.28 -3.30 -0.85
H -0.97 -2.28 3.52
H -3.41 -2.06 3.78
C 1.85 2.82 -2.44
C -2.92 -1.65 2.90
C -1.46 -1.36 3.20
N 1.02 0.93 -1.23
C -0.34 -0.84 -0.34
C -1.09 -1.27 0.78
H 2.66 4.50 -3.48
H 3.21 1.38 0.32
H 1.00 2.72 -3.10
H 0.09 -0.38 2.14
C 4.02 3.07 -0.74
C -2.45 -2.61 -0.71
C 3.09 2.06 -0.51
H -1.90 -2.61 -2.80
C -2.17 -2.17 0.57
SMILES: O=C(Nc1ccccc1)c1cccc2c1NCCC2

31
C16H12N2O
H -1.93 4.95 1.35
O -1.23 0.96 -0.97
H 1.41 -4.26 -3.40
N -0.22 0.70 1.07
C -1.29 4.18 1.77
C -1.20 2.96 1.12
C 0.58 -2.90 -1.94
H -0.66 5.39 3.43
C -0.63 0.27 -0.17
H 1.89 -2.47 -5.04
H -1.01 -1.85 1.44
C -0.37 1.97 1.65
C -0.58 4.43 2.94
H -0.50 -4.23 0.99
H 0.36 0.05 1.58
N 1.17 -0.93 -3.87
C 0.29 -3.87 -0.95
H 0.79 3.61 4.37
H 0.98 1.44 3.23
H -1.74 2.77 0.21
H 0.40 0.45 -2.57
C 0.62 -0.60 -2.72
C -0.27 -3.49 0.24
H 0.51 -4.91 -1.15
C 0.23 3.44 3.47
C 1.17 -3.23 -3.18
C 0.34 2.21 2.83
C -0.28 -1.16 -0.45
C -0.55 -2.13 0.50
C 0.29 -1.53 -1.70
C 1.44 -2.24 -4.08
SMILES: O=C(Nc1ccccc1)c1cccc2ccncc12